**Conformers (computed, isolated molecules, atoms numbered as in the SMILES, hydrogens last, ±0.4 kJ/mol)**

c1cc2c(cn1)CC[C@H]1CCCC[C@@H]21:

conformer,shape,relative energy (kJ/mol)
1,C8 on C9 axial; C3 on C14 equatorial,0.0
2,differs in other angles,18.7
3,differs in other angles,22.2

C/N=C/CSC:

conformer,shape,relative energy (kJ/mol)
1,N2-C3-C4-S5 -110°; C3-C4-S5-C6 67°,0.0
2,N2-C3-C4-S5 -121°; C3-C4-S5-C6 -80°,8.8
3,N2-C3-C4-S5 -119°; C3-C4-S5-C6 -170°,9.5

C/N=C\CSC:

conformer,shape,relative energy (kJ/mol)
1,N2-C3-C4-S5 115°; C3-C4-S5-C6 -64°,0.0
2,N2-C3-C4-S5 -82°; C3-C4-S5-C6 -61°,5.3
3,N2-C3-C4-S5 -87°; C3-C4-S5-C6 -174°,5.4

C[C@H](Cc1ccc(S)cn1)N1CCCC[C@H]2CCC[C@@H]21:

conformer,shape,relative energy (kJ/mol)
1,C1-C2-C3-C4 67°; C2-C3-C4-C5 -112°; C6-C7-S8-H29 -178°; C1-C2-N11-C12 71°,0.0
2,C1-C2-C3-C4 163°; C2-C3-C4-C5 128°; C6-C7-S8-H29 173°; C1-C2-N11-C12 69°,1.5
3,C1-C2-C3-C4 67°; C2-C3-C4-C5 -111°; C6-C7-S8-H29 27°; C1-C2-N11-C12 70°,2.0
4,C1-C2-C3-C4 71°; C2-C3-C4-C5 -108°; C6-C7-S8-H29 172°; C1-C2-N11-C12 61°,7.8
5,C1-C2-C3-C4 57°; C2-C3-C4-C5 -116°; C6-C7-S8-H29 -24°; C1-C2-N11-C12 162°,11.4

C[C@H](Cc1ccc(S)cn1)N1CCCC[C@@H]2CCC[C@@H]21:

conformer,shape,relative energy (kJ/mol)
1,C1-C2-C3-C4 174°; C2-C3-C4-C5 114°; C6-C7-S8-H29 179°; C1-C2-N11-C12 71°,0.0
2,C1-C2-C3-C4 175°; C2-C3-C4-C5 115°; C6-C7-S8-H29 -171°; C1-C2-N11-C12 78°,11.5
3,C1-C2-C3-C4 63°; C2-C3-C4-C5 70°; C6-C7-S8-H29 20°; C1-C2-N11-C12 61°,12.8
4,C1-C2-C3-C4 170°; C2-C3-C4-C5 118°; C6-C7-S8-H29 -74°; C1-C2-N11-C12 74°,14.2
5,C1-C2-C3-C4 68°; C2-C3-C4-C5 -116°; C6-C7-S8-H29 48°; C1-C2-N11-C12 -77°,15.6

C=CO[C@H](/C=C/OC)OC:

conformer,shape,relative energy (kJ/mol)
1,C1-C2-O3-C4 -178°; C2-O3-C4-C5 62°; O3-C4-C5-C6 -133°; C5-C6-O7-C8 -1°; O3-C4-O9-C10 -64°,0.0
2,C1-C2-O3-C4 -177°; C2-O3-C4-C5 68°; O3-C4-C5-C6 18°; C5-C6-O7-C8 0°; O3-C4-O9-C10 -63°,2.4
3,C1-C2-O3-C4 5°; C2-O3-C4-C5 -84°; O3-C4-C5-C6 124°; C5-C6-O7-C8 0°; O3-C4-O9-C10 -67°,4.0
4,C1-C2-O3-C4 5°; C2-O3-C4-C5 -82°; O3-C4-C5-C6 -128°; C5-C6-O7-C8 -1°; O3-C4-O9-C10 -69°,5.9
5,C1-C2-O3-C4 -6°; C2-O3-C4-C5 -165°; O3-C4-C5-C6 125°; C5-C6-O7-C8 0°; O3-C4-O9-C10 -162°,6.5